# Conformers (computed, isolated molecules, atoms numbered as in the SMILES, hydrogens last, from a machine-learned potential, ±0.1 kcal/mol)

## CN(C)[C@H](C[C@H]1CCS[C@@H](O)C1)c1nn[nH]n1

conformer	shape	relative energy (kcal/mol)
1	C1-N2-C4-C5 -170°; N2-C4-C5-C6 50°; C4-C5-C6-C7 56°; S9-C10-O11-H33 -60°; N2-C4-C13-N14 -95°; C5 on C6 equatorial; O11 on C10 equatorial	0.00
2	C1-N2-C4-C5 64°; N2-C4-C5-C6 49°; C4-C5-C6-C7 58°; S9-C10-O11-H33 64°; N2-C4-C13-N14 82°; C5 on C6 equatorial; O11 on C10 equatorial	0.01
3	C1-N2-C4-C5 64°; N2-C4-C5-C6 148°; C4-C5-C6-C7 60°; S9-C10-O11-H33 -60°; N2-C4-C13-N14 -93°; C5 on C6 equatorial; O11 on C10 equatorial	1.26
4	C1-N2-C4-C5 65°; N2-C4-C5-C6 155°; C4-C5-C6-C7 -63°; S9-C10-O11-H33 -60°; N2-C4-C13-N14 81°; C5 on C6 equatorial; O11 on C10 equatorial	1.75
5	C1-N2-C4-C5 71°; N2-C4-C5-C6 60°; C4-C5-C6-C7 149°; S9-C10-O11-H33 64°; N2-C4-C13-N14 -88°; C5 on C6 equatorial; O11 on C10 equatorial	1.94

## CN(C)[C@H](C[C@@H]1CCS[C@@H](O)C1)c1nn[nH]n1

conformer	shape	relative energy (kcal/mol)
1	C1-N2-C4-C5 -178°; N2-C4-C5-C6 -170°; C4-C5-C6-C7 -61°; S9-C10-O11-H33 -47°; N2-C4-C13-N14 -123°; C5 on C6 equatorial; O11 on C10 axial	0.00
2	C1-N2-C4-C5 68°; N2-C4-C5-C6 58°; C4-C5-C6-C7 45°; S9-C10-O11-H33 -47°; N2-C4-C13-N14 84°; C5 on C6 equatorial; O11 on C10 axial	0.24
3	C1-N2-C4-C5 -170°; N2-C4-C5-C6 152°; C4-C5-C6-C7 60°; S9-C10-O11-H33 -48°; N2-C4-C13-N14 -93°; C5 on C6 equatorial; O11 on C10 axial	0.39
4	C1-N2-C4-C5 50°; N2-C4-C5-C6 175°; C4-C5-C6-C7 -63°; S9-C10-O11-H33 -47°; N2-C4-C13-N14 -103°; C5 on C6 equatorial; O11 on C10 axial	0.65
5	C1-N2-C4-C5 -76°; N2-C4-C5-C6 154°; C4-C5-C6-C7 59°; S9-C10-O11-H33 -47°; N2-C4-C13-N14 -93°; C5 on C6 equatorial; O11 on C10 axial	1.99

## CN(C)[C@H](CCC(=O)c1nnon1)[N+](=O)[O-]

conformer	shape	relative energy (kcal/mol)
1	C1-N2-C4-C5 -159°; N2-C4-C5-C6 61°; C4-C5-C6-C7 -67°; C5-C6-C7-O8 -66°; C6-C7-C9-N10 -170°	0.00
2	C1-N2-C4-C5 59°; N2-C4-C5-C6 50°; C4-C5-C6-C7 63°; C5-C6-C7-O8 7°; C6-C7-C9-N10 -178°	1.52
3	C1-N2-C4-C5 -152°; N2-C4-C5-C6 71°; C4-C5-C6-C7 -48°; C5-C6-C7-O8 117°; C6-C7-C9-N10 -5°	1.60
4	C1-N2-C4-C5 58°; N2-C4-C5-C6 50°; C4-C5-C6-C7 65°; C5-C6-C7-O8 5°; C6-C7-C9-N10 0°	2.27
5	C1-N2-C4-C5 -172°; N2-C4-C5-C6 58°; C4-C5-C6-C7 177°; C5-C6-C7-O8 0°; C6-C7-C9-N10 179°	2.56

## CN(C)[C@H](CCO)[C@H]1CCCCN1

conformer	shape	relative energy (kcal/mol)
1	C1-N2-C4-C5 78°; N2-C4-C5-C6 180°; C4-C5-C6-O7 83°; C5-C6-O7-H25 -21°; N2-C4-C8-C9 -50°; C4 on C8 equatorial; hydrogen bond O7-H···N13 1.87 Å	0.00
2	C1-N2-C4-C5 160°; N2-C4-C5-C6 -60°; C4-C5-C6-O7 69°; C5-C6-O7-H25 -44°; N2-C4-C8-C9 158°; C4 on C8 equatorial; hydrogen bond O7-H···N2 1.93 Å	0.40
3	C1-N2-C4-C5 82°; N2-C4-C5-C6 54°; C4-C5-C6-O7 61°; C5-C6-O7-H25 -176°; N2-C4-C8-C9 -178°; C4 on C8 equatorial	0.65
4	C1-N2-C4-C5 -102°; N2-C4-C5-C6 68°; C4-C5-C6-O7 60°; C5-C6-O7-H25 179°; N2-C4-C8-C9 -70°; C4 on C8 equatorial	1.14
5	C1-N2-C4-C5 104°; N2-C4-C5-C6 -56°; C4-C5-C6-O7 75°; C5-C6-O7-H25 -31°; N2-C4-C8-C9 172°; C4 on C8 equatorial; hydrogen bond O7-H···N2 2.04 Å	1.49